Reaction enthalpies from bond strengths, calculated (isolated molecules, 298.15 K, bond dissociation enthalpies in kJ/mol, ±2 kJ/mol)

CCNS(=O)(=O)CCl + chloromethane, CCl → methane, C + CC(Cl)NS(=O)(=O)CCl
Broken: H-C in CCNS(=O)(=O)CCl 394.8, C-Cl in chloromethane, CCl 349.7
Formed: H-C in methane, C 438.0, C-Cl in CC(Cl)NS(=O)(=O)CCl 331.9
ΔH = 744.5 - 769.9 = -25.4 kJ/mol